Calculated proton affinities of C#Cc1cc(OC)co1 (isolated molecules, 298.15 K, ±0.5 kcal/mol)

ion formed	atom	proton affinity (kcal/mol)
C#Cc1cc([OH+]C)co1	O	180.4